Cube of single atoms of S and Zn, Zn17S2, computed:

Start (Å):
Zn -0.02 0.03 -0.07
Zn 2.13 0.01 0.09
Zn 4.23 0.09 -0.09
Zn 4.46 1.89 -0.10
Zn 4.58 4.04 -0.05
Zn 2.85 4.56 0.02
Zn 0.71 4.51 -0.06
Zn -0.00 3.10 -0.08
Zn -0.02 -0.03 3.38
Zn 3.07 -0.01 4.59
Zn 4.42 0.71 4.56
Zn 4.54 2.83 4.58
Zn 4.13 4.47 4.57
Zn 1.93 4.58 4.49
Zn 0.07 4.31 4.54
Zn -0.06 2.05 4.63
S 4.54 -0.07 2.37
Zn 4.54 4.57 2.34
S -0.05 4.56 2.26

Relaxed: Zn17S2
Energy released: 836 kcal/mol, ±2%

Heated to 2200 K, 1.5 ps at each temperature: Zn6S2, Zn2 and 9 Zn

---

Pair of linked rings of single atoms of H, Na and O, Na4H6O14:

Start (Å):
O (3.41, 0.02, 0.08); O (2.71, 1.64, -0.07); Na (1.56, 2.80, 0.05); O (0.04, 3.25, 0.02); O (-1.61, 2.95, 0.03); H (-2.85, 1.53, -0.04); O (-3.27, 0.05, 0.03); Na (-2.86, -1.64, 0.06); H (-1.68, -3.00, 0.03); H (0.05, -3.14, -0.00); O (1.57, -2.77, 0.02); H (2.79, -1.62, 0.05); O (6.82, 0.12, -0.00); O (6.14, -0.06, 1.71); O (4.94, -0.02, 2.79); O (3.42, 0.05, 3.28); O (1.72, -0.02, 3.02); Na (0.71, 0.07, 1.65); H (0.25, -0.01, 0.07); H (0.61, 0.05, -1.69); Na (1.74, -0.08, -2.92); O (3.48, -0.09, -3.26); O (5.05, 0.03, -2.72); O (6.15, 0.01, -1.61)

Relaxed: Na4H4O6, 4 O2 (oxygen) and H2
Energy released: 41.0 eV, ±2%

Heated to 2200 K, 1.5 ps at each temperature: Na4H2O6, 2 H2 and 4 O2 (oxygen)

---

Pair of linked rings of single atoms of N, N24:

Start (Å):
N (2.84, 0.07, -0.00); N (2.38, 1.36, 0.01); N (1.38, 2.27, 0.11); N (-0.02, 2.62, 0.02); N (-1.39, 2.45, -0.01); N (-2.22, 1.27, 0.03); N (-2.50, -0.03, -0.04); N (-2.24, -1.34, 0.04); N (-1.45, -2.45, -0.07); N (0.01, -2.73, 0.07); N (1.36, -2.27, 0.04); N (2.39, -1.47, 0.08); N (5.68, -0.01, -0.03); N (5.15, -0.02, 1.23); N (4.17, -0.07, 2.17); N (2.87, 0.02, 2.70); N (1.44, -0.01, 2.37); N (0.57, -0.07, 1.36); N (0.07, 0.02, -0.03); N (0.47, -0.05, -1.38); N (1.38, -0.02, -2.46); N (2.78, 0.09, -2.73); N (4.15, -0.06, -2.36); N (5.21, 0.03, -1.46)

Relaxed: N6, 2 N3 and 6 N2
Energy released: 46.1 eV, ±2%

Heated to 2200 K, 1.5 ps at each temperature: 12 N2

---

Spiral of single atoms of H and N, H19N9:

Start (Å):
H (-1.01, -0.06, 0.02); H (-0.72, -0.94, -0.02); H (0.16, -1.43, 0.07); H (0.90, -1.23, -0.01); N (1.76, -0.50, 0.02); H (1.94, 0.36, -0.04); N (1.64, 1.35, -0.04); H (0.87, 2.00, -0.07); H (0.05, 2.42, -0.07); H (-0.90, 2.21, -0.08); N (-1.82, 1.80, 0.02); N (-2.45, 1.15, 0.01); N (-2.74, 0.29, 0.01); N (-2.85, -0.73, -0.01); H (-2.48, -1.68, 0.02); H (-1.94, -2.46, 0.10); H (-1.03, -2.92, 0.04); H (-0.12, -3.24, 0.07); H (0.74, -3.30, 0.08); H (1.66, -3.03, -0.05); H (2.48, -2.38, -0.05); H (3.17, -1.62, -0.07); H (3.60, -0.68, 0.07); N (3.76, 0.16, 0.05); N (3.77, 1.09, -0.02); N (3.31, 2.01, -0.09); H (2.70, 2.71, -0.06); H (2.13, 3.55, 0.03)

Relaxed: HN3, H2N, HN2, 7 H2, HN and N2
Energy released: 1331 kcal/mol, ±2%

Relaxed positions (Å):
H (-1.50, -0.45, -0.26); H (-0.97, -0.96, -0.20); H (-0.57, -4.06, 0.38); H (2.52, -2.67, 0.06); N (1.75, -1.98, 0.08); H (1.32, 0.31, 0.07); N (1.75, 1.24, 0.03); H (0.96, 1.89, -0.06); H (0.29, 4.19, -0.67); H (-0.17, 4.14, -0.09); N (-3.15, 3.00, 0.22); N (-3.38, 1.94, 0.09); N (-6.34, 0.63, 0.19); N (-5.78, -0.40, 0.05); H (-4.74, -0.36, -0.03); H (-4.11, -2.85, -0.05); H (-3.37, -2.74, -0.05); H (-0.77, -4.46, -0.21); H (3.01, -5.38, -0.05); H (2.27, -5.34, 0.05); H (5.13, -2.66, 0.19); H (5.06, -1.92, 0.17); H (3.77, 1.15, 0.10); N (4.73, 0.80, 0.14); N (5.53, 1.71, -0.08); N (6.37, 2.45, -0.27); H (3.76, 4.06, -0.01); H (3.18, 3.61, 0.13)

Heated to 2200 K, 1.5 ps at each temperature: H3N2, HN3, 7 H2 (hydrogen), 2 N2 (nitrogen) and H

---

Spring of single atoms of Zn, Zn25:

Start (Å):
Zn 3.51 0.07 0.04
Zn 2.92 2.17 0.56
Zn 0.88 3.27 0.94
Zn -1.23 3.28 1.49
Zn -2.93 1.86 1.96
Zn -3.50 -0.32 2.41
Zn -2.54 -2.34 2.82
Zn -0.72 -3.56 3.24
Zn 1.55 -3.16 3.83
Zn 3.17 -1.55 4.25
Zn 3.60 0.59 4.72
Zn 2.28 2.62 5.26
Zn 0.30 3.48 5.73
Zn -1.70 3.01 6.31
Zn -3.23 1.40 6.73
Zn -3.36 -0.78 7.09
Zn -2.26 -2.84 7.59
Zn -0.01 -3.65 8.00
Zn 2.08 -2.85 8.57
Zn 3.46 -1.04 8.99
Zn 3.31 1.28 9.59
Zn 1.77 2.90 9.89
Zn -0.27 3.50 10.46
Zn -2.25 2.58 10.82
Zn -3.52 0.74 11.35

Relaxed: Zn25
Energy released: 1629 kJ/mol, ±2%

Relaxed positions (Å):
Zn (4.95, -1.24, 4.05); Zn (3.59, 0.68, 3.33); Zn (1.12, 1.24, 3.75); Zn (-1.29, 1.69, 3.94); Zn (-3.90, 2.06, 4.03); Zn (-5.45, 0.22, 4.81); Zn (-2.99, -0.36, 4.12); Zn (-0.40, -0.67, 4.49); Zn (2.19, -0.95, 4.82); Zn (3.89, -2.82, 5.67); Zn (5.34, 1.15, 5.10); Zn (2.88, 2.06, 5.42); Zn (0.31, 2.79, 5.73); Zn (-2.35, 2.63, 6.03); Zn (-4.96, 2.27, 6.34); Zn (-4.40, -1.91, 5.69); Zn (-2.33, -0.47, 6.57); Zn (0.26, -0.77, 6.89); Zn (2.84, -1.04, 7.27); Zn (5.38, -0.99, 6.58); Zn (4.26, 1.12, 7.40); Zn (1.63, 1.33, 7.49); Zn (-0.81, 1.42, 7.67); Zn (-3.35, 1.40, 8.09); Zn (-5.09, -0.17, 7.34)

Heated to 2200 K, 1.5 ps at each temperature: Zn7, 3 Zn2 and 12 Zn

---

Stick-man of single atoms of Cl and Na, Na9Cl9:

Start (Å):
Na 1.37 2.38 0.04
Cl -1.47 2.36 0.07
Na -2.76 0.13 0.04
Cl -1.37 -2.41 -0.08
Na 1.38 -2.42 -0.13
Cl 0.01 -5.61 -0.05
Na 0.05 -8.45 0.10
Cl -0.02 -11.32 -0.03
Na -6.51 -0.78 -0.01
Cl -4.53 -2.29 -0.10
Na 4.16 -4.48 0.04
Cl 6.55 -3.60 -0.06
Na -4.63 -18.55 0.06
Cl -3.35 -16.62 -0.02
Na -1.90 -14.41 -0.02
Cl 2.10 -14.45 -0.03
Na 3.29 -16.59 -0.08
Cl 4.66 -18.66 0.05

Relaxed: Na9Cl9
Energy released: 1140 kJ/mol, ±2%

Relaxed positions (Å):
Na -1.07 -2.83 0.62
Cl -3.04 -1.18 0.27
Na -3.99 -3.24 -1.33
Cl -1.92 -4.73 -0.96
Na 0.19 -6.11 -0.19
Cl 2.65 -6.41 -1.50
Na 2.31 -8.92 -0.95
Cl 0.16 -8.64 0.53
Na -5.37 -0.36 -0.30
Cl -6.28 -2.16 -1.76
Na 3.25 -4.44 -0.08
Cl 1.20 -3.91 1.26
Na 0.48 -16.16 1.61
Cl 0.28 -13.63 1.71
Na 0.46 -11.15 0.96
Cl 2.67 -11.44 -0.50
Na 2.51 -13.95 0.14
Cl 2.53 -16.51 0.25